**Bond dissociation enthalpies of O=Cc1c[nH]c(Cl)n1 (calculated, gas phase, 298.15 K, from a machine-learned potential, ±1.9 kJ/mol)**

{"bond": "C-H", "radicals_formed": "O=[C]c1c[nH]c(Cl)n1 + [H]", "bond_dissociation_enthalpy_kj_per_mol": 386.6}
{"bond": "N-H", "radicals_formed": "O=CC1=C[N]C(Cl)=N1 + [H]", "bond_dissociation_enthalpy_kj_per_mol": 395.1}
{"bond": "C-Cl", "radicals_formed": "O=Cc1c[nH][c]n1 + [Cl]", "bond_dissociation_enthalpy_kj_per_mol": 413.3}
{"bond": "C-C", "radicals_formed": "[CH]=O + Clc1n[c]c[nH]1", "bond_dissociation_enthalpy_kj_per_mol": 440.1}
{"bond": "C-H", "radicals_formed": "O=Cc1[c][nH]c(Cl)n1 + [H]", "bond_dissociation_enthalpy_kj_per_mol": 510.0}